Conformers (calculated, isolated molecules, atoms numbered as in the SMILES, hydrogens last, from a machine-learned potential, ±0.1 kcal/mol)

CP(C)c1cc(S[C@H](Cl)CCO)cc(C(F)F)c1

| conformer | shape | ΔE (kcal/mol) |
| --- | --- | --- |
| 1 | C1-P2-C4-C5 63°; C5-C6-S7-C8 -80°; C6-S7-C8-Cl9 74°; S7-C8-C10-C11 -170°; C8-C10-C11-O12 59° | 0.00 |
| 2 | C1-P2-C4-C5 -112°; C5-C6-S7-C8 -86°; C6-S7-C8-Cl9 70°; S7-C8-C10-C11 -170°; C8-C10-C11-O12 59° | 0.24 |
| 3 | C1-P2-C4-C5 -109°; C5-C6-S7-C8 -71°; C6-S7-C8-Cl9 77°; S7-C8-C10-C11 -62°; C8-C10-C11-O12 -59° | 0.26 |
| 4 | C1-P2-C4-C5 -48°; C5-C6-S7-C8 -79°; C6-S7-C8-Cl9 74°; S7-C8-C10-C11 -167°; C8-C10-C11-O12 59° | 0.58 |
| 5 | C1-P2-C4-C5 -132°; C5-C6-S7-C8 -76°; C6-S7-C8-Cl9 -65°; S7-C8-C10-C11 -174°; C8-C10-C11-O12 61° | 0.76 |

C[S@](=O)[C@H](CN)Cc1ccc(N)cc1

| conformer | shape | ΔE (kcal/mol) |
| --- | --- | --- |
| 1 | C1-S2-C4-C5 -177°; S2-C4-C5-N6 -76°; C4-C5-N6-H21 57°; S2-C4-C7-C8 -177°; C4-C7-C8-C9 -93°; hydrogen bond N6-H···O3 2.22 Å | 0.00 |
| 2 | C1-S2-C4-C5 -150°; S2-C4-C5-N6 65°; C4-C5-N6-H21 169°; S2-C4-C7-C8 -74°; C4-C7-C8-C9 -72° | 0.17 |
| 3 | C1-S2-C4-C5 -77°; S2-C4-C5-N6 177°; C4-C5-N6-H21 174°; S2-C4-C7-C8 66°; C4-C7-C8-C9 -88° | 0.75 |
| 4 | C1-S2-C4-C5 -72°; S2-C4-C5-N6 -65°; C4-C5-N6-H21 68°; S2-C4-C7-C8 -172°; C4-C7-C8-C9 81° | 0.80 |
| 5 | C1-S2-C4-C5 -151°; S2-C4-C5-N6 171°; C4-C5-N6-H21 168°; S2-C4-C7-C8 -76°; C4-C7-C8-C9 -71° | 1.24 |

C[S@](=O)[C@@H](CN)Cc1ccc(N)cc1

| conformer | shape | ΔE (kcal/mol) |
| --- | --- | --- |
| 1 | C1-S2-C4-C5 140°; S2-C4-C5-N6 -79°; C4-C5-N6-H21 -173°; S2-C4-C7-C8 61°; C4-C7-C8-C9 -102°; hydrogen bond N6-H···O3 2.12 Å | 0.00 |
| 2 | C1-S2-C4-C5 74°; S2-C4-C5-N6 74°; C4-C5-N6-H21 176°; S2-C4-C7-C8 171°; C4-C7-C8-C9 -84°; hydrogen bond N6-H···O3 2.14 Å | 0.59 |
| 3 | C1-S2-C4-C5 143°; S2-C4-C5-N6 -76°; C4-C5-N6-H21 -60°; S2-C4-C7-C8 62°; C4-C7-C8-C9 75°; hydrogen bond N6-H···O3 2.13 Å | 0.93 |
| 4 | C1-S2-C4-C5 153°; S2-C4-C5-N6 -81°; C4-C5-N6-H21 -176°; S2-C4-C7-C8 171°; C4-C7-C8-C9 112°; hydrogen bond N6-H···O3 2.14 Å | 1.00 |
| 5 | C1-S2-C4-C5 75°; S2-C4-C5-N6 76°; C4-C5-N6-H21 173°; S2-C4-C7-C8 70°; C4-C7-C8-C9 74°; hydrogen bond N6-H···O3 2.16 Å | 1.69 |

C=C(C)[C@H]1CC[C@H]1[C@@H]1CO1

| conformer | shape | ΔE (kcal/mol) |
| --- | --- | --- |
| 1 | C1-C2-C4-C5 6°; C6-C7-C8-C9 -101° | 0.00 |
| 2 | C1-C2-C4-C5 -7°; C6-C7-C8-C9 -99° | 0.56 |
| 3 | C1-C2-C4-C5 0°; C6-C7-C8-C9 133° | 2.92 |
| 4 | C1-C2-C4-C5 146°; C6-C7-C8-C9 -96° | 3.00 |
| 5 | C1-C2-C4-C5 161°; C6-C7-C8-C9 139° | 3.81 |

C=C(C)[C@H]1CC[C@@H]1[C@@H]1CO1

| conformer | shape | ΔE (kcal/mol) |
| --- | --- | --- |
| 1 | C1-C2-C4-C5 -117°; C6-C7-C8-C9 28° | 0.00 |
| 2 | C1-C2-C4-C5 140°; C6-C7-C8-C9 30° | 0.50 |
| 3 | C1-C2-C4-C5 -125°; C6-C7-C8-C9 -113° | 1.64 |
| 4 | C1-C2-C4-C5 -52°; C6-C7-C8-C9 157° | 2.58 |

NCc1cnc(/N=C/c2nc[nH]n2)nc1

| conformer | shape | ΔE (kcal/mol) |
| --- | --- | --- |
| 1 | H16-N1-C2-C3 -175°; N1-C2-C3-C4 -129°; N5-C6-N7-C8 147°; N7-C8-C9-N10 -1° | 0.00 |
| 2 | H16-N1-C2-C3 58°; N1-C2-C3-C4 86°; N5-C6-N7-C8 141°; N7-C8-C9-N10 -4° | 0.28 |
| 3 | H16-N1-C2-C3 -67°; N1-C2-C3-C4 132°; N5-C6-N7-C8 39°; N7-C8-C9-N10 -177° | 0.38 |
| 4 | H16-N1-C2-C3 60°; N1-C2-C3-C4 96°; N5-C6-N7-C8 39°; N7-C8-C9-N10 -177° | 0.59 |